## Calculated bond dissociation enthalpies (gas phase, 298.15 K, ±2 kJ/mol)

### CP(C)C=CC(=O)O

bond: radicals formed, bond dissociation enthalpy (kJ/mol)
- C-P: [CH3] + C[P]C=CC(=O)O, 285
- C-P: C[P]C + [CH]=CC(=O)O, 354
- C-C: [CH]=CP(C)C + O=[C]O, 427
- C-O: CP(C)C=C[C]=O + [OH], 448
- C-H: [CH2]P(C)C=CC(=O)O + [H], 410
- C-H: CP(C)[C]=CC(=O)O + [H], 429
- C-H: CP(C)C=[C]C(=O)O + [H], 459
- O-H: CP(C)C=CC([O])=O + [H], 451

### CC1CCN(S(C)(=O)=O)C(=O)C1

- C-C: [CH3] + CS(=O)(=O)N1CC[CH]CC1=O, 370
- N-S: CC1CC[N]C(=O)C1 + C[S](=O)=O, 314
- C-S: CC1CCN([S](=O)=O)C(=O)C1 + [CH3], 317
- C-H: [CH2]C1CCN(S(C)(=O)=O)C(=O)C1 + [H], 428
- C-H: C[C]1CCN(S(C)(=O)=O)C(=O)C1 + [H], 405
- C-H: CC1[CH]CN(S(C)(=O)=O)C(=O)C1 + [H], 417
- C-H: CC1C[CH]N(S(C)(=O)=O)C(=O)C1 + [H], 393
- C-H: [CH2]S(=O)(=O)N1CCC(C)CC1=O + [H], 436
- C-H: CC1[CH]C(=O)N(S(C)(=O)=O)CC1 + [H], 389